**Conformers, computed (gas phase, atoms numbered as in the SMILES, hydrogens last, from a machine-learned potential, ±0.4 kJ/mol)**

C#CCC[C@H](O)[C@@H](O)C1CC1:

conformer: shape | energy above the lowest (kJ/mol)
- 1: C2-C3-C4-C5 -66°; C3-C4-C5-O6 -61°; C4-C5-O6-H18 -77°; C4-C5-C7-O8 66°; C5-C7-O8-H20 161°; hydrogen bond O6-H···O8 2.23 Å | 0.00
- 2: C2-C3-C4-C5 -179°; C3-C4-C5-O6 -59°; C4-C5-O6-H18 -77°; C4-C5-C7-O8 68°; C5-C7-O8-H20 160°; hydrogen bond O6-H···O8 2.21 Å | 1.91
- 3: C2-C3-C4-C5 59°; C3-C4-C5-O6 -78°; C4-C5-O6-H18 57°; C4-C5-C7-O8 173°; C5-C7-O8-H20 -40°; hydrogen bond O8-H···O6 2.06 Å | 2.74
- 4: C2-C3-C4-C5 -179°; C3-C4-C5-O6 -57°; C4-C5-O6-H18 -170°; C4-C5-C7-O8 176°; C5-C7-O8-H20 -158°; hydrogen bond O6-H···O8 2.18 Å | 4.86
- 5: C2-C3-C4-C5 -50°; C3-C4-C5-O6 -48°; C4-C5-O6-H18 79°; C4-C5-C7-O8 67°; C5-C7-O8-H20 52° | 5.50

C[S@](=O)CO[SiH2][N+](=O)[O-]:

- 1: C1-S2-C4-O5 128°; S2-C4-O5-Si6 -37°; C4-O5-Si6-N7 -48°; O5-Si6-N7-O8 -176° | 0.00
- 2: C1-S2-C4-O5 171°; S2-C4-O5-Si6 -93°; C4-O5-Si6-N7 -77°; O5-Si6-N7-O8 -156° | 16.22
- 3: C1-S2-C4-O5 167°; S2-C4-O5-Si6 -90°; C4-O5-Si6-N7 -91°; O5-Si6-N7-O8 33° | 16.36